**Vibrations (computed, gas phase, harmonic)**

COC(=O)/C=C/C=C\C=C/C(C)C, C11H16O2:

Vibrational wavenumbers, cm⁻¹: 20, 28, 41, 52, 104, 136, 156, 177, 182, 210, 229, 244, 253, 306, 344, 349, 396, 396, 445, 540, 572, 698, 724, 748, 784, 826, 837, 887, 931, 939, 947, 973, 976, 1007, 1016, 1022, 1054, 1132, 1134, 1182, 1186, 1199, 1213, 1226, 1264, 1290, 1307, 1340, 1341, 1345, 1400, 1408, 1420, 1474, 1483, 1494, 1496, 1496, 1508, 1509, 1517, 1615, 1677, 1683, 1774, 3029, 3031, 3064, 3065, 3102, 3109, 3117, 3119, 3130, 3146, 3159, 3176, 3179, 3185, 3192, 3198
Zero-point energy: 650 kJ/mol
Entropy at 298.15 K (vibrations below 60 cm^-1 counted as 60): 515.7 J/(mol K)
Rotational constants (GHz): 3.048, 0.195, 0.191

CC(=O)CC(=O)SCc1ccncc1, C10H11NO2S:

Vibrational wavenumbers, cm⁻¹: 19, 30, 40, 49, 80, 125, 159, 178, 182, 261, 335, 352, 365, 384, 458, 492, 504, 525, 576, 616, 676, 705, 720, 761, 794, 829, 840, 878, 886, 896, 981, 1001, 1004, 1009, 1023, 1092, 1104, 1106, 1172, 1194, 1233, 1244, 1251, 1265, 1283, 1286, 1370, 1400, 1445, 1456, 1458, 1467, 1483, 1531, 1611, 1646, 1737, 1783, 3036, 3064, 3077, 3109, 3136, 3141, 3168, 3172, 3175, 3190, 3209
Zero-point energy: 507 kJ/mol
Entropy at 298.15 K (vibrations below 60 cm^-1 counted as 60): 497.8 J/(mol K)
Rotational constants (GHz): 0.913, 0.438, 0.377

N#CCC(=O)O/N=C\CN, C5H7N3O2:

Vibrational wavenumbers, cm⁻¹: 34, 36, 80, 100, 127, 192, 239, 270, 333, 344, 364, 502, 552, 590, 655, 671, 870, 894, 897, 920, 953, 958, 990, 1060, 1116, 1208, 1228, 1254, 1320, 1325, 1332, 1432, 1454, 1509, 1662, 1701, 1851, 2305, 3011, 3081, 3110, 3138, 3184, 3515, 3598
Zero-point energy: 335 kJ/mol
Entropy at 298.15 K (vibrations below 60 cm^-1 counted as 60): 429.6 J/(mol K)
Rotational constants (GHz): 1.686, 1.135, 0.706